Computed electron affinities of radicals (isolated molecules, 298.15 K, ±0.02 eV):

radical: anion; electron affinity (eV)
N#Cc1ccc(C([NH])=O)cc1: N#Cc1ccc(C([NH-])=O)cc1; 3.523
CC(C)COC(=O)[C](O)N(C)C: CC(C)COC(=O)[C-](O)N(C)C; 0.897
CC(C)COC(=O)C([O])N(C)C: CC(C)COC(=O)C([O-])N(C)C; 2.701
N#Cc1ccc(C[C](C(=O)O)C(F)(F)F)cc1: N#Cc1ccc(C[C-](C(=O)O)C(F)(F)F)cc1; 3.100
N#Cc1ccc(CC(C([O])=O)C(F)(F)F)cc1: N#Cc1ccc(CC(C(=O)[O-])C(F)(F)F)cc1; 4.349